## Calculated geometry (gas phase, Å, at the energy minimum)

32
C10H8F3N7O4
H 3.88 -2.15 -0.77
N 2.38 0.74 1.09
C -1.21 -0.77 -0.12
H -3.09 0.22 -0.32
N -1.87 2.08 1.21
C 0.32 4.80 1.71
F 2.33 -3.84 0.37
C -1.76 -2.18 -0.02
C -1.35 2.28 0.04
H -3.30 -3.08 0.54
O 0.04 -0.84 -0.78
H 1.10 -3.08 -0.99
H -1.10 -0.37 0.89
N 1.11 0.66 0.70
N 3.19 -0.20 0.63
N -1.31 3.03 2.06
F 2.67 -4.06 -1.75
F -2.46 -0.47 -2.10
H -0.63 1.38 -1.72
C -1.58 1.50 -1.20
C -0.51 3.71 1.31
O -3.01 -2.16 0.48
H 2.69 1.43 1.74
N 1.01 5.67 2.03
C 2.41 -0.94 -0.15
C 2.16 -3.22 -0.83
O -0.48 3.31 0.02
O -1.17 -3.18 -0.31
H -2.26 2.03 -1.85
C 1.11 -0.40 -0.10
C -2.17 0.13 -0.89
N 2.88 -2.01 -0.90

Structure: N#Cc1nnc(C[C@@H](F)[C@H](Oc2n[nH]nc2NC(F)F)C(=O)O)o1